Bonds broken and formed (calculated, isolated molecules, 298.15 K, bond dissociation enthalpies in kJ/mol, from a machine-learned potential, ±2 kJ/mol):

N#CC(Cc1ccc(Cl)cc1)N=O + N (ammonia) -> N#CN + O=NCCc1ccc(Cl)cc1: ΔH 25.1 kJ/mol
  broken: C-C in N#CC(Cc1ccc(Cl)cc1)N=O 356.8, N-H in N (ammonia) 448.6
  formed: C-N in N#CN 489.3, C-H in O=NCCc1ccc(Cl)cc1 291.0

N#CCC(CBr)N=O + Br (hydrogen bromide) -> O=NC(Br)CBr + CC#N (acetonitrile): ΔH 20.9 kJ/mol
  broken: C-C in N#CCC(CBr)N=O 219.4, Br-H in Br (hydrogen bromide) 364.7
  formed: C-Br in O=NC(Br)CBr 160.1, C-H in CC#N (acetonitrile) 403.1

N#CCCC(C#N)N=O + OO (hydrogen peroxide) -> O=NO + N#CCCC(O)C#N: ΔH -243.2 kJ/mol
  broken: N-C in N#CCCC(C#N)N=O 113.8, O-O in OO (hydrogen peroxide) 209.5
  formed: N-O in O=NO 207.5, C-O in N#CCCC(O)C#N 359.0

N#CCCC(CN)N=O + N (ammonia) -> N#CN + CCC(CN)N=O: ΔH 40.4 kJ/mol
  broken: C-C in N#CCCC(CN)N=O 505.2, N-H in N (ammonia) 448.6
  formed: C-N in N#CN 489.3, C-H in CCC(CN)N=O 424.1

N#CCCCN=O + C (methane) -> CC#N (acetonitrile) + CCCN=O: ΔH 4.7 kJ/mol
  broken: C-C in N#CCCCN=O 503.7, C-H in C (methane) 438.0
  formed: C-C in CC#N (acetonitrile) 511.7, C-H in CCCN=O 425.3